## Electron affinities of radicals, computed (isolated molecules, 298.15 K, ±0.5 kcal/mol)

radical,anion,electron affinity (kcal/mol)
[NH]CCC=CC1CC1,[NH-]CCC=CC1CC1,18.6
N#C[CH]OC(=O)CC1CC1,N#C[CH-]OC(=O)CC1CC1,39.4
C=C[C](CC(C=C)C(C)C)C(=O)O,C=C[C-](CC(C=C)C(C)C)C(=O)O,43.4
CCC1CCCC(C[O])O1,CCC1CCCC(C[O-])O1,45.9
N#CCOC(=O)[CH]C1CC1,N#CCOC(=O)[CH-]C1CC1,46.9
CC(=O)[CH]N(C=O)COC(F)(F)F,CC(=O)[CH-]N(C=O)COC(F)(F)F,56.4
[CH2]C(=O)CN(C=O)COC(F)(F)F,[CH2-]C(=O)CN(C=O)COC(F)(F)F,59.7
C=C(C)C(C)([O])C#N,C=C(C)C(C)([O-])C#N,68.3
C=CC(CC(C=C)C(C)C)C([O])=O,C=CC(CC(C=C)C(C)C)C(=O)[O-],83.4